Calculated isomers (gas phase, 298.15 K)

**C8H16O (±0.018 eV)**

isomer: enthalpy above the lowest of these (eV)
- CO[C@H](C)CCC1CC1: 1.455
- C[C@H](CCCO)C1CC1: 1.151
- CC(C)CC[C@H](C)C=O: 0.253
- CC[C@H](C)CCC(C)=O: 0.011
- CCCC[C@H](C)C(C)=O: 0.000

**C5H8O2S2 (±0.008 eV)**

- CS/C=C\C(=O)OCS: 0.002
- CS/C=C/C(=O)OCS: 0.000

**C9H14N3PS (±0.03 eV)**

- CP(C)[C@H]1C[C@H]2c3nc[nH]c3N[C@H]2S1: 1.166
- CP(C)NC(=S)Nc1ccc(N)cc1: 0.000

**C8H13NO2 (±0.009 eV)**

- COC(=O)[C@H]1C[C@H]1/C=C\CN: 0.084
- COC(=O)[C@H]1C[C@@H]1/C=C\CN: 0.022
- COC(=O)[C@H]1C[C@@H]1/C=C/CN: 0.011
- COC(=O)[C@H]1C[C@H]1/C=C/CN: 0.000

**C8H6BrN (±0.02 eV)**

- C#Cc1cc(N)cc(Br)c1: 1.664
- N#CCc1ccc(Br)cc1: 0.401
- Brc1ccc2cc[nH]c2c1: 0.000

**C6H7F3O2S (±0.01 eV)**

- C=C(/C=C\C(F)(F)F)S(C)(=O)=O: 0.139
- C=C(/C=C/C(F)(F)F)S(C)(=O)=O: 0.000

**C5H7ClO2S (±0.018 eV)**

- S=C(C[C@H]1CO1)OCCl: 2.038
- C[S@](=O)CC(=C=O)CCl: 1.854
- O=CCC(=S)OCCCl: 1.025
- CC(=O)CC(=S)OCCl: 0.785
- CC(=O)OCC(=S)CCl: 0.529
- CSC(=O)CC(=O)CCl: 0.239
- CS[C@H]1C[C@H](Cl)C(=O)O1: 0.107
- CS[C@H]1C[C@H](Cl)OC1=O: 0.000

**C3H5FO2 (±0.007 eV)**

- OC[C@H]1O[C@H]1F: 0.048
- OC[C@H]1O[C@@H]1F: 0.000